Conformers of C1CC[C@@H]2CSCN[C@H]2OC1, calculated (isolated molecules, atoms numbered as in the SMILES, hydrogens last, ±0.004 eV)

conformer  shape                                      ΔE (eV)
1          C3 on C4 equatorial; O10 on C9 equatorial  0.000
2          C3 on C4 equatorial; O10 on C9 equatorial  0.022
3          C3 on C4 equatorial; O10 on C9 equatorial  0.145
4          differs in other angles                    0.318